Bonds broken and formed, calculated (gas phase, 298.15 K, bond dissociation enthalpies in kcal/mol, machine-learned potential, ±0.6 kcal/mol)

CC(C)(C)CNC(=O)CC(C)(C)C + hydrogen chloride (Cl) -> CC(C)(C)CC(=O)NC(Cl)C(C)(C)C + hydrogen ([H][H]): ΔH 12.7 kcal/mol
  broken: C-H in CC(C)(C)CNC(=O)CC(C)(C)C 94.5, Cl-H in hydrogen chloride (Cl) 103.0
  formed: C-Cl in CC(C)(C)CC(=O)NC(Cl)C(C)(C)C 80.7, H-H in hydrogen ([H][H]) 104.1